Electron affinities of radicals (computed, gas phase, 298.15 K, ±0.02 eV):

radical,anion,electron affinity (eV)
COc1cocc1[NH],COc1cocc1[NH-],1.204
[N-]=[N+]=NC(=O)[CH]CCCC(F)(F)F,[N-]=[N+]=NC(=O)[CH-]CCCC(F)(F)F,2.444
C=CC(OC(=O)[CH][Si](C)(C)C)OC(F)(F)F,C=CC(OC(=O)[CH-][Si](C)(C)C)OC(F)(F)F,2.694